# Acidities (calculated, gas phase, 298.15 K, machine-learned potential, ±0.4 kcal/mol)

## NCC=CO

ion formed	atom	deprotonation enthalpy (kcal/mol)
NCC=C[O-]	O	355.4

## NCC1CC1N

ion formed	atom	deprotonation enthalpy (kcal/mol)
[NH-]C1CC1CN	N	389.1
[NH-]CC1CC1N	N	395.3